**Vibrations of C#CCC1=CC(=O)OC1=O, C7H4O3 (computed, gas phase, harmonic)**

Harmonic vibrations (cm^-1): 55, 100, 153, 174, 235, 314, 361, 369, 458, 593, 636, 659, 672, 691, 703, 778, 832, 890, 923, 956, 958, 1024, 1168, 1236, 1246, 1298, 1401, 1459, 1700, 1831, 1897, 2187, 3049, 3082, 3258, 3461
Zero-point energy: 58.3 kcal/mol
Entropy at 298.15 K (vibrations below 60 cm^-1 counted as 60): 388.3 J/(mol K)
Rotational constants (GHz): 2.289, 0.986, 0.692